Calculated heats of reaction (isolated molecules, 298.15 K, machine-learned potential, ±0.03 eV):

reaction,type,reaction enthalpy (eV)
Nc1ncccc1F + O[N+](=O)[O-] (nitric acid) → Nc1nccc([N+](=O)[O-])c1F + O (water),nitration of the aromatic ring with nitric acid,-0.954
Nc1ncccc1F + O[N+](=O)[O-] (nitric acid) → Nc1nc([N+](=O)[O-])ccc1F + O (water),nitration of the aromatic ring with nitric acid,-1.252
Nc1ncccc1F + ClCl (chlorine) → Nc1nc(Cl)ccc1F + Cl (hydrogen chloride),chlorination of the aromatic ring,-1.305
Nc1ncccc1F + ClCl (chlorine) → Nc1ncc(Cl)cc1F + Cl (hydrogen chloride),chlorination of the aromatic ring,-1.192
Nc1ncccc1O + ClCl (chlorine) → Nc1nc(Cl)ccc1O + Cl (hydrogen chloride),chlorination of the aromatic ring,-1.320
Nc1ncccc1O + O[N+](=O)[O-] (nitric acid) → Nc1nccc([N+](=O)[O-])c1O + O (water),nitration of the aromatic ring with nitric acid,-1.425
Nc1ncccc1O + ClCl (chlorine) → Nc1nccc(Cl)c1O + Cl (hydrogen chloride),chlorination of the aromatic ring,-1.339
Nc1ncccc1O + O[N+](=O)[O-] (nitric acid) → Nc1nc([N+](=O)[O-])ccc1O + O (water),nitration of the aromatic ring with nitric acid,-1.312
Nc1ncccc1S + O[N+](=O)[O-] (nitric acid) → Nc1nc([N+](=O)[O-])ccc1S + O (water),nitration of the aromatic ring with nitric acid,-1.257
Nc1ncccc1S + ClCl (chlorine) → Nc1ncc(Cl)cc1S + Cl (hydrogen chloride),chlorination of the aromatic ring,-1.206
Nc1ncccc1S + O[N+](=O)[O-] (nitric acid) → Nc1nccc([N+](=O)[O-])c1S + O (water),nitration of the aromatic ring with nitric acid,-1.087
Nc1ncccc1S + ClCl (chlorine) → Nc1nc(Cl)ccc1S + Cl (hydrogen chloride),chlorination of the aromatic ring,-1.337
O=C(O)Cc1ccccn1 (2-carboxymethylpyridine) + CN (methylamine) → CNC(=O)Cc1ccccn1 + O (water),condensation of the acid with methylamine,-0.348
O=C(O)Cc1ccccn1 (2-carboxymethylpyridine) + ClCl (chlorine) → O=C(O)Cc1ccc(Cl)cn1 + Cl (hydrogen chloride),chlorination of the aromatic ring,-1.189
O=C(O)Cc1ccccn1 (2-carboxymethylpyridine) + O[N+](=O)[O-] (nitric acid) → O=C(O)Cc1ccc([N+](=O)[O-])cn1 + O (water),nitration of the aromatic ring with nitric acid,-1.160
O=C(O)Cc1ccccn1 (2-carboxymethylpyridine) + O[N+](=O)[O-] (nitric acid) → O=C(O)Cc1cccc([N+](=O)[O-])n1 + O (water),nitration of the aromatic ring with nitric acid,-1.181
O=C(O)Cc1ccccn1 (2-carboxymethylpyridine) + C (methane) → CCc1ccccn1 (2-ethylpyridine) + O=CO (formic acid),exchange of groups with methane,0.423
O=C(O)Cc1ccccn1 (2-carboxymethylpyridine) + ClCl (chlorine) → O=C(O)C(Cl)c1ccccn1 + Cl (hydrogen chloride),chlorination of a saturated carbon,-1.047
O=C(O)Cc1cccnc1-c1ccccc1 + ClCl (chlorine) → O=C(O)Cc1cccnc1-c1cccc(Cl)c1 + Cl (hydrogen chloride),chlorination of the aromatic ring,-1.276
O=C(O)Cc1cccnc1-c1ccccc1 + O[N+](=O)[O-] (nitric acid) → O=C(O)Cc1ccc([N+](=O)[O-])nc1-c1ccccc1 + O (water),nitration of the aromatic ring with nitric acid,-1.261
O=C(O)Cc1cccnc1-c1ccccc1 + ClCl (chlorine) → O=C(O)C(Cl)c1cccnc1-c1ccccc1 + Cl (hydrogen chloride),chlorination of a saturated carbon,-1.045
O=C(O)Cc1cccnc1-c1ccccc1 → Cc1cccnc1-c1ccccc1 + O=C=O (carbon dioxide),loss of carbon dioxide,-0.332
O=C(O)Cc1cccnc1-c1ccccc1 + O[N+](=O)[O-] (nitric acid) → O=C(O)Cc1cc([N+](=O)[O-])cnc1-c1ccccc1 + O (water),nitration of the aromatic ring with nitric acid,-1.239
O=C(O)Cc1cccnc1-c1ccccc1 + CN (methylamine) → CNC(=O)Cc1cccnc1-c1ccccc1 + O (water),condensation of the acid with methylamine,-0.331
O=C(O)Cc1cccnc1-c1ccccc1 + CO (methanol) → COC(=O)Cc1cccnc1-c1ccccc1 + O (water),esterification with methanol,-0.217
O=C(O)Cc1cccnc1-c1ccccc1 + ClCl (chlorine) → O=C(O)Cc1c(Cl)ccnc1-c1ccccc1 + Cl (hydrogen chloride),chlorination of the aromatic ring,-1.303
O=C(O)Cc1cccnc1B(O)O + C (methane) → CCc1cccnc1B(O)O + O=CO (formic acid),exchange of groups with methane,0.401
O=C(O)Cc1cccnc1B(O)O + C (methane) → CC(=O)O (acetic acid) + Cc1cccnc1B(O)O,exchange of groups with methane,0.077
O=C(O)Cc1cccnc1B(O)O + ClCl (chlorine) → O=C(O)C(Cl)c1cccnc1B(O)O + Cl (hydrogen chloride),chlorination of a saturated carbon,-1.024
O=C(O)Cc1cccnc1B(O)O + O[N+](=O)[O-] (nitric acid) → O=C(O)Cc1cc([N+](=O)[O-])cnc1B(O)O + O (water),nitration of the aromatic ring with nitric acid,-1.210
O=C(O)Cc1cccnc1B(O)O + O[N+](=O)[O-] (nitric acid) → O=C(O)Cc1ccc([N+](=O)[O-])nc1B(O)O + O (water),nitration of the aromatic ring with nitric acid,-1.204
O=C(O)Cc1cccnc1B(O)O + CO (methanol) → COC(=O)Cc1cccnc1B(O)O + O (water),esterification with methanol,-0.183
O=C(O)Cc1cccnc1B(O)O + ClCl (chlorine) → O=C(O)Cc1cc(Cl)cnc1B(O)O + Cl (hydrogen chloride),chlorination of the aromatic ring,-1.238
O=C(O)Cc1cccnc1B(O)O + CN (methylamine) → CNC(=O)Cc1cccnc1B(O)O + O (water),condensation of the acid with methylamine,-0.389
O=C(O)Cc1cccnc1C1CCC1 + [H][H] (hydrogen) → CCCCc1ncccc1CC(=O)O,opening of the four-membered ring with hydrogen,-1.460
O=C(O)Cc1cccnc1C1CCC1 + CO (methanol) → COC(=O)Cc1cccnc1C1CCC1 + O (water),esterification with methanol,-0.229
O=C(O)Cc1cccnc1C1CCC1 + [H][H] (hydrogen) → CCC(C)c1ncccc1CC(=O)O,opening of the four-membered ring with hydrogen,-1.555
O=C(O)Cc1cccnc1C1CCC1 + C (methane) → CCc1cccnc1C1CCC1 + O=CO (formic acid),exchange of groups with methane,0.386
O=C(O)Cc1cccnc1C1CCC1 + CN (methylamine) → CNC(=O)Cc1cccnc1C1CCC1 + O (water),condensation of the acid with methylamine,-0.375
O=C(O)Cc1cccnc1C1CCC1 + ClCl (chlorine) → O=C(O)Cc1cccnc1C1CC(Cl)C1 + Cl (hydrogen chloride),chlorination of a saturated carbon,-1.425
O=C(O)Cc1cccnc1C1CCC1 + ClCl (chlorine) → O=C(O)Cc1ccc(Cl)nc1C1CCC1 + Cl (hydrogen chloride),chlorination of the aromatic ring,-1.354
O=C(O)Cc1cccnc1C1CCC1 + ClCl (chlorine) → O=C(O)Cc1cccnc1C1CCC1Cl + Cl (hydrogen chloride),chlorination of a saturated carbon,-1.473
O=C(O)Cc1cccnc1CC(=O)O + CN (methylamine) → CNC(=O)Cc1cccnc1CC(=O)O + O (water),condensation of the acid with methylamine,-0.403
O=C(O)Cc1cccnc1CC(=O)O + O[N+](=O)[O-] (nitric acid) → O=C(O)Cc1ccc([N+](=O)[O-])nc1CC(=O)O + O (water),nitration of the aromatic ring with nitric acid,-1.226
O=C(O)Cc1cccnc1CC(=O)O + C (methane) → CC(=O)O (acetic acid) + Cc1cccnc1CC(=O)O,exchange of groups with methane,0.037
O=C(O)Cc1cccnc1CC(=O)O + C (methane) → CCc1ncccc1CC(=O)O + O=CO (formic acid),exchange of groups with methane,0.451
O=C(O)Cc1cccnc1CC(=O)O → Cc1cccnc1CC(=O)O + O=C=O (carbon dioxide),loss of carbon dioxide,-0.357
O=C(O)Cc1cccnc1CC(=O)O + CO (methanol) → COC(=O)Cc1ncccc1CC(=O)O + O (water),esterification with methanol,-0.204
O=C(O)Cc1cccnc1CC(=O)O + ClCl (chlorine) → O=C(O)Cc1ccc(Cl)nc1CC(=O)O + Cl (hydrogen chloride),chlorination of the aromatic ring,-1.303
O=C(O)Cc1cccnc1CC(=O)O + CO (methanol) → COC(=O)Cc1cccnc1CC(=O)O + O (water),esterification with methanol,-0.225